**Computed heats of reaction (gas phase, 298.15 K, machine-learned potential, ±3 kJ/mol)**

reaction	heat of reaction (kJ/mol)
CC1CCC2CCCSC12 + hydrogen peroxide, OO → CC1CCC2CCCS(=O)C12 + water, O	-222.3
CC1CCC2CCCSC12 + chlorine, ClCl → ClCC1CCC2CCCSC12 + hydrogen chloride, Cl	-120.6
CC(=O)Oc1cccc(C(=O)OCC#N)c1 + chlorine, ClCl → CC(=O)Oc1cc(C(=O)OCC#N)ccc1Cl + hydrogen chloride, Cl	-117.4
CC(=O)Oc1cccc(C(=O)OCC#N)c1 + chlorine, ClCl → CC(=O)Oc1cccc(C(=O)OC(Cl)C#N)c1 + hydrogen chloride, Cl	-101.1
CS(=O)(=O)C1CC(C(F)(F)F)C(=O)O1 + chlorine, ClCl → CS(=O)(=O)C1(Cl)CC(C(F)(F)F)C(=O)O1 + hydrogen chloride, Cl	-112.0
CS(=O)(=O)C1CC(C(F)(F)F)C(=O)O1 + methane, C → CC1CC(S(C)(=O)=O)OC1=O + fluoroform, FC(F)F	14.1
ClC1C=CCC=C1 + hydrogen, [H][H] → ClC1C=CCCC1	-115.1
ClC1C=CCC=C1 + bromine, BrBr → ClC1C=CCC(Br)C1Br	-111.9
Fc1ccc2nc(C3CC3)[nH]c2c1 + nitric acid, O[N+](=O)[O-] → O=[N+]([O-])c1cc2nc(C3CC3)[nH]c2cc1F + water, O	-106.9
Fc1ccc2nc(C3CC3)[nH]c2c1 + chlorine, ClCl → Fc1ccc2nc(C3CC3Cl)[nH]c2c1 + hydrogen chloride, Cl	-122.9
CC(=O)Oc1cccc(C=CCS(C)(=O)=O)c1 + hydrogen, [H][H] → CC(=O)Oc1cccc(CCCS(C)(=O)=O)c1	-114.2
CC(=O)Oc1cccc(C=CCS(C)(=O)=O)c1 + bromine, BrBr → CC(=O)Oc1cccc(C(Br)C(Br)CS(C)(=O)=O)c1	-95.6